# Electron affinities of radicals (computed, isolated molecules, 298.15 K, machine-learned potential, ±3 kJ/mol)

radical	anion	electron affinity (kJ/mol)
OCNC(=S)[N]c1ccc(C(F)(F)F)cc1	OCNC(=S)[N-]c1ccc(C(F)(F)F)cc1	327.9
OC[N]C(=S)Nc1ccc(C(F)(F)F)cc1	OC[N-]C(=S)Nc1ccc(C(F)(F)F)cc1	365.7